**Bonds broken and formed (computed, isolated molecules, 298.15 K, bond dissociation enthalpies in kJ/mol, from a machine-learned potential, ±3 kJ/mol)**

OCC1CCCC(c2ccccc2)O1 + Cl (hydrogen chloride) -> OCC1CC(Cl)CC(c2ccccc2)O1 + [H][H] (hydrogen); broken C-H in OCC1CCCC(c2ccccc2)O1 414.5, Cl-H in Cl (hydrogen chloride) 431.1; formed C-Cl in OCC1CC(Cl)CC(c2ccccc2)O1 350.9, H-H in [H][H] (hydrogen) 435.4; ΔH 845.6 - 786.3 = 59.3 kJ/mol